**Enthalpies of isomers, calculated (gas phase, 298.15 K)**

C7H6N4O (±0.02 eV):

isomer: relative enthalpy (eV)
ONc1nccc2cnncc12: 1.842
O/N=C/n1cc2cccnc2n1: 1.725
O/N=C\n1cnc2cccnc21: 0.734
CC(=O)N(C#N)c1cncnc1: 0.000

C6H10FNO (±0.008 eV):

CC(=O)N/C=C(/C)CF: 0.002
CC(=O)N/C=C(\C)CF: 0.000

C8H10O3 (±0.009 eV):

C#C[C@H](O)/C=C\C(=O)CCO: 0.035
C#C[C@H](O)/C=C/C(=O)CCO: 0.000

C15H17N3O2 (±0.013 eV):

O=C(Nc1ccnc2ccoc12)N[C@H]1CCC[C@@H]2C[C@@H]21: 0.055
O=C(Nc1ccnc2ccoc12)N[C@H]1CCC[C@H]2C[C@H]21: 0.000

C6H8F2O2S (±0.009 eV):

C[S@](=O)CC(=O)/C=C\C(F)F: 0.096
C[S@](=O)CC(=O)/C=C/C(F)F: 0.000

C5H9ClOS (±0.016 eV):

CS[C@H]1C[C@H](Cl)CO1: 0.319
CS[C@H]1CO[C@H](Cl)C1: 0.272
S[C@H]1CCC[C@H](Cl)O1: 0.000